# Conformers of C=C[C@H](CC#N)C[C@@H](C=C)C(=O)OC, computed (gas phase, atoms numbered as in the SMILES, hydrogens last, ±0.4 kJ/mol)

conformer: shape | energy above the lowest (kJ/mol)
- 1: C1-C2-C3-C4 -121°; C2-C3-C4-C5 -62°; C2-C3-C7-C8 -62°; C3-C7-C8-C9 180°; C7-C8-C9-C10 -122° | 0.00
- 2: C1-C2-C3-C4 -127°; C2-C3-C4-C5 -63°; C2-C3-C7-C8 -65°; C3-C7-C8-C9 -179°; C7-C8-C9-C10 -121° | 3.14
- 3: C1-C2-C3-C4 12°; C2-C3-C4-C5 175°; C2-C3-C7-C8 -56°; C3-C7-C8-C9 -177°; C7-C8-C9-C10 -115° | 8.70
- 4: C1-C2-C3-C4 -117°; C2-C3-C4-C5 60°; C2-C3-C7-C8 -178°; C3-C7-C8-C9 58°; C7-C8-C9-C10 -118° | 8.95
- 5: C1-C2-C3-C4 8°; C2-C3-C4-C5 168°; C2-C3-C7-C8 -161°; C3-C7-C8-C9 62°; C7-C8-C9-C10 -115° | 9.82